Computed conformers of CP(C)[C@@H]1CS[C@@H](CN)N[C@]1(O)[C@@H](O)NO (isolated molecules, atoms numbered as in the SMILES, hydrogens last, ±0.004 eV)

{"conformer": "1", "shape": "C1-P2-C4-C5 19°; S6-C7-C8-N9 69°; C7-C8-N9-H29 167°; N10-C11-O12-H32 -55°; N10-C11-C13-O14 57°; P2 on C4 equatorial; C8 on C7 equatorial; O12 on C11 equatorial; C13 on C11 axial; hydrogen bond O14-H···O16 2.17 Å", "energy_above_the_lowest_ev": 0.000}
{"conformer": "2", "shape": "C1-P2-C4-C5 33°; S6-C7-C8-N9 -53°; C7-C8-N9-H29 -69°; N10-C11-O12-H32 156°; N10-C11-C13-O14 35°; P2 on C4 equatorial; C8 on C7 equatorial; O12 on C11 equatorial; C13 on C11 axial; hydrogen bond O14-H···N10 2.06 Å; hydrogen bond O16-H···O14 2.25 Å", "energy_above_the_lowest_ev": 0.017}
{"conformer": "3", "shape": "C1-P2-C4-C5 -56°; S6-C7-C8-N9 -62°; C7-C8-N9-H29 59°; N10-C11-O12-H32 -68°; N10-C11-C13-O14 -92°; P2 on C4 equatorial; C8 on C7 equatorial; O12 on C11 equatorial; C13 on C11 axial; hydrogen bond O12-H···O16 2.08 Å; hydrogen bond O16-H···N10 2.25 Å", "energy_above_the_lowest_ev": 0.027}
{"conformer": "4", "shape": "C1-P2-C4-C5 37°; S6-C7-C8-N9 -170°; C7-C8-N9-H29 -176°; N10-C11-O12-H32 -175°; N10-C11-C13-O14 164°; P2 on C4 equatorial; C8 on C7 equatorial; O12 on C11 equatorial; C13 on C11 axial", "energy_above_the_lowest_ev": 0.137}
{"conformer": "5", "shape": "C1-P2-C4-C5 -50°; S6-C7-C8-N9 -51°; C7-C8-N9-H29 176°; N10-C11-O12-H32 -128°; N10-C11-C13-O14 149°; P2 on C4 equatorial; C8 on C7 equatorial; O12 on C11 equatorial; C13 on C11 axial; hydrogen bond O12-H···O14 1.97 Å", "energy_above_the_lowest_ev": 0.250}